**Geometry, computed (isolated molecules, Å, at the energy minimum)**

24
C9H11NO3
O 1.2333 -1.0818 -0.8794
H 2.3445 -2.5875 0.0060
H -1.3772 -2.5689 1.4792
O 2.8227 -0.3321 0.5416
H -0.8025 1.4421 -2.2090
H 0.9848 -3.0554 -1.0887
H 2.2296 1.9730 -0.3488
H 1.5640 1.2704 -1.8386
N -2.4954 1.8887 0.6677
H -1.1075 -1.3763 0.1901
C 1.3217 -2.3882 -0.2941
H 0.6592 1.6122 1.8187
O 0.5330 -2.4846 0.8306
C -0.8546 -2.3747 0.5487
H -3.0795 1.7956 -1.2996
H -1.1536 -3.1140 -0.1991
C 1.9699 -0.1219 -0.2757
C -0.1394 1.6539 1.0900
C 1.5314 1.2431 -0.7505
H -1.6811 1.9512 2.5540
C -2.2283 1.7519 -0.6325
C 0.1277 1.5066 -0.2685
C -1.4527 1.8391 1.5021
C -0.9499 1.5577 -1.1440
SMILES: COCOC(=O)Cc1ccncc1

19
C4H11NO2S
H 1.1295 -1.2318 -0.4431
H -0.7608 -2.1078 0.5473
C -0.5380 0.6861 0.5981
N 0.5221 -0.7356 -1.0869
H -0.5507 1.7076 0.9737
H 0.9904 -0.7296 -1.9846
O 1.6281 1.2433 -0.2971
H -1.5512 0.3797 0.3411
H -0.5839 -2.6043 2.2650
H -0.3578 2.4981 -1.3912
C -0.2099 1.4768 -1.7344
H 2.0021 0.7147 0.4219
O 1.4557 -0.6867 1.7196
C -0.9270 -1.8293 1.5842
S 0.0176 -0.3561 1.9824
H -1.1591 1.0580 -2.0611
H 0.4815 1.4981 -2.5758
H -1.9788 -1.6150 1.7680
C 0.3903 0.6338 -0.6271
SMILES: C[S@@](=O)C[C@](C)(N)O